Deprotonation enthalpies, calculated (isolated molecules, 298.15 K, machine-learned potential, ±2 kJ/mol):

O=C(O)C1CCC(=O)C(C(F)(F)F)C1

ion formed	atom	deprotonation enthalpy (kJ/mol)
O=C([O-])C1CCC(=O)C(C(F)(F)F)C1	O	1378
O=C1CCC(C(=O)O)C[C-]1C(F)(F)F	C	1450
O=C(O)[C-]1CCC(=O)C(C(F)(F)F)C1	C	1476
O=C(O)C1C[CH-]C(=O)C(C(F)(F)F)C1	C	1481

NC1=NOCC1

ion formed	atom	deprotonation enthalpy (kJ/mol)
[NH-]C1=NOCC1	N	1510

CP(C)c1nnc[nH]1

ion formed	atom	deprotonation enthalpy (kJ/mol)
CP(C)c1nnc[n-]1	N	1405

CCc1nc(NC(C)=O)cs1

ion formed	atom	deprotonation enthalpy (kJ/mol)
CCc1nc([N-]C(C)=O)cs1	N	1460
[CH2-]C(=O)Nc1csc(CC)n1	C	1540

CC(=O)CC(=O)OC(=O)Cc1ccncc1

ion formed	atom	deprotonation enthalpy (kJ/mol)
CC(=O)[CH-]C(=O)OC(=O)Cc1ccncc1	C	1367
CC(=O)CC(=O)OC(=O)[CH-]c1ccncc1	C	1375
[CH2-]C(=O)CC(=O)OC(=O)Cc1ccncc1	C	1436

CC(=O)OC1CCC(c2ccccc2)C1=O

ion formed	atom	deprotonation enthalpy (kJ/mol)
CC(=O)OC1CC[C-](c2ccccc2)C1=O	C	1422
CC(=O)O[C-]1CCC(c2ccccc2)C1=O	C	1489
[CH2-]C(=O)OC1CCC(c2ccccc2)C1=O	C	1507

C=CC1CCN(C(=O)O)C1

ion formed	atom	deprotonation enthalpy (kJ/mol)
C=CC1CCN(C(=O)[O-])C1	O	1451

COC(C)(O)c1ccco1

ion formed	atom	deprotonation enthalpy (kJ/mol)
COC(C)([O-])c1ccco1	O	1498

C[SiH2]S(C)=O

ion formed	atom	deprotonation enthalpy (kJ/mol)
[CH2-]S(=O)[SiH2]C	C	1539

CC(=O)c1cc2cccc(S(C)(=O)=O)c2[nH]1

ion formed	atom	deprotonation enthalpy (kJ/mol)
CC(=O)c1cc2cccc(S(C)(=O)=O)c2[n-]1	N	1389
[CH2-]C(=O)c1cc2cccc(S(C)(=O)=O)c2[nH]1	C	1468
[CH2-]S(=O)(=O)c1cccc2cc(C(C)=O)[nH]c12	C	1494